Computed geometry and vibrations of CC(C)(C)c1cccc(-c2ccncc2)c1, C15H17N (gas phase, Å, at the energy minimum)

33
CC(C)(C)c1cccc(-c2ccncc2)c1 C15H17N
C 0.425 -3.417 -1.525
H 2.868 -2.282 -1.679
H 1.068 -3.836 -2.299
N -0.193 4.944 1.669
H -0.492 -1.292 -2.998
H -2.571 -1.907 1.988
C -0.726 0.739 0.954
C -0.611 2.721 2.485
H 2.400 -2.320 0.027
H -0.483 4.513 3.657
C -0.123 4.425 0.441
H -2.279 0.505 2.425
H 2.529 -0.778 -0.820
C -1.668 0.009 1.684
C -0.285 3.075 0.158
H 0.775 0.654 -0.558
H 0.065 5.127 -0.361
C 0.756 -1.938 -1.341
C -0.119 -1.280 -0.280
C -0.538 2.183 1.200
C 0.550 -1.229 -2.685
H 0.825 -0.177 -2.629
C -1.835 -1.343 1.432
H -0.783 2.083 3.341
C 0.032 0.084 -0.015
H 0.593 -3.984 -0.609
C 2.227 -1.820 -0.926
H -0.241 2.730 -0.865
H -1.220 -3.038 0.289
H -0.610 -3.560 -1.836
C -0.434 4.086 2.664
H 1.169 -1.697 -3.452
C -1.068 -1.983 0.461

Frequencies (harmonic, cm-1): 38, 50, 80, 96, 134, 202, 232, 261, 272, 287, 317, 325, 337, 352, 386, 389, 393, 458, 490, 535, 546, 623, 638, 677, 700, 720, 759, 798, 806, 843, 883, 887, 921, 931, 947, 956, 963, 982, 996, 1004, 1008, 1017, 1047, 1054, 1071, 1092, 1108, 1117, 1146, 1197, 1242, 1245, 1246, 1250, 1289, 1308, 1336, 1351, 1355, 1400, 1401, 1430, 1435, 1460, 1488, 1490, 1495, 1510, 1513, 1517, 1527, 1540, 1597, 1631, 1644, 1655, 3029, 3029, 3034, 3105, 3105, 3110, 3112, 3115, 3117, 3170, 3172, 3178, 3181, 3196, 3197, 3199, 3214
Zero-point energy: 176.8 kcal/mol
Entropy at 298.15 K (vibrations below 60 cm^-1 counted as 60): 493.8 J/(mol K)
Rotational constants (GHz): 1.153, 0.282, 0.245